One bond to hydrogen stretched or pressed, calculated positions (pm) and forces (nN, ±0.014). Atoms in the order of the SMILES, hydrogens last

molecule                       bond    relaxed length (pm)  length (pm)  force on H, away from its neighbour (nN)  energy above the relaxed shape (zJ)
COc1ccc(CN(C)C(=O)CC(=O)O)cc1  C9–H27  109.2                120.1        -4.148                                    25

## COc1ccc(CN(C)C(=O)CC(=O)O)cc1

C1: at (127.8, -307.8, 414.3); force (0.012, -0.023, -0.016)
O2: at (23.3, -296.9, 319.7); force (-0.012, 0.000, -0.003)
C3: at (49.1, -225.5, 207.2); force (0.036, 0.007, 0.027)
C4: at (-56.0, -217.4, 115.2); force (-0.038, -0.013, 0.006)
C5: at (-39.7, -147.3, -2.6); force (0.061, 0.023, -0.012)
C6: at (81.5, -83.4, -31.9); force (-0.032, -0.007, 0.021)
C7: at (96.2, -3.8, -158.7); force (0.066, -0.022, -0.003)
N8: at (27.2, 125.1, -150.8); force (0.089, 0.123, 0.176)
C9: at (86.0, 223.7, -61.9); force (-0.956, -0.777, 3.444)
C10: at (-96.4, 136.2, -203.2); force (-0.095, -0.073, -0.015)
O11: at (-148.5, 43.0, -265.9); force (0.064, 0.086, 0.044)
C12: at (-168.6, 268.0, -183.1); force (-0.025, -0.002, -0.052)
C13: at (-311.3, 281.2, -236.7); force (-0.004, 0.012, 0.028)
O14: at (-372.2, 382.8, -216.3); force (0.012, -0.010, -0.011)
O15: at (-361.9, 179.3, -304.5); force (0.000, 0.004, -0.009)
C16: at (184.9, -92.3, 60.1); force (-0.054, -0.053, 0.023)
C17: at (170.2, -162.9, 179.7); force (-0.041, 0.002, -0.037)
H18: at (88.7, -368.5, 495.2); force (0.000, 0.011, -0.007)
H19: at (215.1, -356.8, 370.9); force (-0.005, 0.002, 0.012)
H20: at (156.5, -209.8, 452.8); force (0.005, 0.013, 0.003)
H21: at (-148.9, -267.5, 138.4); force (0.014, 0.007, -0.002)
H22: at (-121.0, -141.6, -73.8); force (-0.031, 0.003, -0.014)
H23: at (54.4, -57.2, -243.5); force (0.003, 0.004, 0.004)
H24: at (201.6, 16.7, -178.3); force (-0.040, -0.006, 0.003)
H25: at (53.8, 323.9, -87.8); force (-0.068, -0.044, 0.148)
H26: at (194.2, 219.1, -72.4); force (-0.038, -0.061, 0.156)
H27: at (58.3, 201.6, 52.9); force (0.987, 0.781, -3.953)
H28: at (-111.5, 348.4, -229.6); force (0.009, 0.012, -0.002)
H29: at (-173.7, 292.2, -77.1); force (0.009, -0.009, 0.034)
H30: at (-293.5, 108.0, -305.9); force (-0.002, -0.012, -0.005)
H31: at (279.5, -44.3, 39.1); force (0.044, 0.029, -0.010)
H32: at (252.8, -168.0, 248.8); force (0.025, -0.004, 0.019)